Binding of pairs of molecules (calculated, gas phase, best geometry found, against the relaxed molecules far apart, from a machine-learned potential, ±0.1 kcal/mol)

pair                         energy gained on contact (kcal/mol)  closest contact
CS[C@@H]1C=C1[SiH3] with Br  6.3                                  S···H 2.20 Å